Relaxed molecules: calculated positions (Å); atoms in the order of the SMILES, hydrogens last

Positions:
C1 -0.624 -0.382 -1.640
C2 -0.441 0.515 -0.455
C3 0.412 0.356 0.561
C4 1.384 -0.761 0.765
N5 1.206 -1.310 2.109
C6 -1.316 1.725 -0.431
F7 -2.632 1.365 -0.428
F8 -1.134 2.468 -1.562
H9 -1.677 -0.639 -1.756
H10 -0.312 0.128 -2.551
H11 -0.051 -1.299 -1.548
H12 0.416 1.099 1.352
H13 1.295 -1.503 -0.032
H14 2.395 -0.353 0.710
H15 1.910 -2.010 2.299
H16 0.308 -1.768 2.181
H17 -1.141 2.369 0.428

Bonds of each atom but hydrogen, with their lengths:
C1: C2 1.497, H9 1.090, H10 1.090, H11 1.085
C2: C1 1.497, C3 1.336, C6 1.493
C3: C2 1.336, C4 1.495, H12 1.085
C4: C3 1.495, N5 1.463, H13 1.093, H14 1.092
N5: C4 1.463, H15 1.011, H16 1.011
C6: C2 1.493, F7 1.364, F8 1.365, H17 1.088
F7: C6 1.364
F8: C6 1.365

Double bond: C2=C3

C2=C3 E: C6 and C4 on opposite sides

SMILES: C/C(=C\CN)C(F)F

Positions:
C1 -1.833 -1.040 -1.044
O2 -1.450 0.016 -1.872
C3 -0.189 -0.160 -2.513
C4 0.832 0.823 -2.030
C5 1.678 0.479 -0.841
C6 2.281 0.472 -2.219
O7 -1.090 -1.145 0.133
C8 -1.284 -0.039 1.008
C9 -0.822 -0.411 2.378
C10 0.629 -0.273 2.733
C11 -0.377 0.690 3.299
H12 -1.708 -1.999 -1.551
H13 -2.886 -0.858 -0.816
H14 0.179 -1.176 -2.344
H15 -0.356 -0.031 -3.584
H16 0.560 1.861 -2.160
H17 1.965 1.278 -0.174
H18 1.485 -0.473 -0.369
H19 2.967 1.263 -2.479
H20 2.507 -0.487 -2.662
H21 -0.730 0.830 0.641
H22 -2.349 0.223 1.020
H23 -1.354 -1.236 2.830
H24 1.294 0.093 1.966
H25 1.058 -1.006 3.399
H26 -0.380 1.697 2.908
H27 -0.630 0.609 4.344

Bonds of each atom but hydrogen, with their lengths:
C1: O2 1.395, O7 1.396, H12 1.092, H13 1.093
O2: C1 1.395, C3 1.425
C3: O2 1.425, C4 1.497, H14 1.094, H15 1.092
C4: C3 1.497, C5 1.499, C6 1.503, H16 1.081
C5: C4 1.499, C6 1.504, H17 1.080, H18 1.080
C6: C4 1.503, C5 1.504, H19 1.079, H20 1.080
O7: C1 1.396, C8 1.424
C8: O7 1.424, C9 1.493, H21 1.094, H22 1.097
C9: C8 1.493, C10 1.500, C11 1.503, H23 1.081
C10: C9 1.500, C11 1.503, H24 1.079, H25 1.079
C11: C9 1.503, C10 1.503, H26 1.080, H27 1.078

SMILES: C(OCC1CC1)OCC1CC1

Positions:
N1 0.865 -3.445 0.595
C2 1.010 -2.443 0.038
C3 1.184 -1.145 -0.645
N4 -0.064 -0.504 -0.928
C5 -0.634 0.345 0.026
C6 -0.376 0.200 1.388
C7 -0.986 1.053 2.305
C8 -1.857 2.046 1.883
C9 -2.121 2.182 0.521
C10 -1.518 1.342 -0.400
C11 1.951 -1.336 -1.952
O12 1.605 -0.865 -2.998
O13 3.061 -2.052 -1.764
H14 1.830 -0.535 0.001
H15 -0.096 -0.163 -1.877
H16 0.272 -0.587 1.750
H17 -0.779 0.925 3.359
H18 -2.328 2.702 2.600
H19 -2.798 2.950 0.174
H20 -1.725 1.452 -1.457
H21 3.505 -2.124 -2.619

Bonds of each atom but hydrogen, with their lengths:
N1: C2 1.156
C2: N1 1.156, C3 1.477
C3: C2 1.477, N4 1.431, C11 1.527, H14 1.099
N4: C3 1.431, C5 1.399, H15 1.009
C5: N4 1.399, C6 1.394, C10 1.399
C6: C5 1.394, C7 1.393, H16 1.082
C7: C6 1.393, C8 1.387, H17 1.082
C8: C7 1.387, C9 1.394, H18 1.080
C9: C8 1.394, C10 1.385, H19 1.081
C10: C5 1.399, C9 1.385, H20 1.083
C11: C3 1.527, O12 1.198, O13 1.334
O12: C11 1.198
O13: C11 1.334, H21 0.966

Double bond: C11=O12
Triple bond: N1#C2
Aromatic bonds: C5:C6, C5:C10, C6:C7, C7:C8, C8:C9, C9:C10

C3 [C@H]: H14, N4, C11 anticlockwise seen from C2

SMILES: N#C[C@H](Nc1ccccc1)C(=O)O

Positions:
C1 -0.942 -3.255 -0.612
C2 0.234 -2.747 -0.229
C3 0.584 -1.323 -0.171
C4 1.889 -0.956 0.159
C5 2.275 0.382 0.210
C6 1.353 1.381 -0.064
C7 0.043 1.015 -0.369
S8 -1.184 2.267 -0.742
C9 -1.416 2.811 0.958
O10 -2.427 1.557 -1.123
C11 -0.346 -0.309 -0.437
H12 -1.098 -4.323 -0.622
H13 -1.767 -2.633 -0.925
H14 1.024 -3.428 0.065
H15 2.616 -1.729 0.368
H16 3.295 0.640 0.455
H17 1.645 2.423 -0.045
H18 -0.472 3.187 1.349
H19 -2.161 3.602 0.937
H20 -1.770 1.961 1.538
H21 -1.373 -0.525 -0.699

Bonds of each atom but hydrogen, with their lengths:
C1: C2 1.337, H12 1.079, H13 1.080
C2: C1 1.337, C3 1.468, H14 1.084
C3: C2 1.468, C4 1.395, C11 1.401
C4: C3 1.395, C5 1.393, H15 1.082
C5: C4 1.393, C6 1.387, H16 1.080
C6: C5 1.387, C7 1.394, H17 1.082
C7: C6 1.394, S8 1.792, C11 1.382
S8: C7 1.792, C9 1.800, O10 1.481
C9: S8 1.800, H18 1.089, H19 1.087, H20 1.088
O10: S8 1.481
C11: C3 1.401, C7 1.382, H21 1.082

Double bonds: C1=C2, S8=O10
Aromatic bonds: C3:C4, C3:C11, C4:C5, C5:C6, C6:C7, C7:C11

SMILES: C=Cc1cccc([S@](C)=O)c1

Positions:
C1 -2.536 -0.298 -0.027
N2 -1.646 -1.422 -0.285
C3 -0.387 -1.276 -0.293
C4 0.374 -0.003 -0.065
O5 -0.095 1.101 0.040
O6 1.687 -0.270 0.005
C7 2.512 0.881 0.216
H8 -3.543 -0.686 0.083
H9 -2.511 0.402 -0.861
H10 -2.251 0.255 0.867
H11 0.232 -2.147 -0.483
H12 2.401 1.578 -0.610
H13 2.234 1.379 1.140
H14 3.528 0.506 0.270

Bonds of each atom but hydrogen, with their lengths:
C1: N2 1.457, H8 1.085, H9 1.089, H10 1.089
N2: C1 1.457, C3 1.267
C3: N2 1.267, C4 1.501, H11 1.085
C4: C3 1.501, O5 1.204, O6 1.342
O5: C4 1.204
O6: C4 1.342, C7 1.432
C7: O6 1.432, H12 1.086, H13 1.086, H14 1.084

Double bonds: N2=C3, C4=O5

N2=C3 Z: C1 and C4 on the same side

SMILES: C/N=C\C(=O)OC

Positions:
N1 -1.439 -1.647 -0.664
C2 -1.718 -0.226 -0.390
C3 -0.701 0.325 0.596
C4 0.719 0.351 0.023
N5 0.753 1.229 -1.137
O6 1.160 -0.932 -0.354
C7 1.668 0.852 1.126
O8 1.617 1.978 1.543
O9 2.533 -0.054 1.585
H10 -1.745 -2.222 0.111
H11 -1.949 -1.959 -1.479
H12 -1.621 0.316 -1.329
H13 -2.727 -0.065 -0.005
H14 -0.701 -0.269 1.514
H15 -0.966 1.345 0.873
H16 1.628 1.076 -1.623
H17 0.751 2.192 -0.818
H18 0.364 -1.435 -0.630
H19 2.374 -0.856 1.059

Bonds of each atom but hydrogen, with their lengths:
N1: C2 1.474, H10 1.012, H11 1.011
C2: N1 1.474, C3 1.520, H12 1.089, H13 1.092
C3: C2 1.520, C4 1.531, H14 1.093, H15 1.090
C4: C3 1.531, N5 1.455, O6 1.408, C7 1.539
N5: C4 1.455, H16 1.013, H17 1.014
O6: C4 1.408, H18 0.981
C7: C4 1.539, O8 1.202, O9 1.334
O8: C7 1.202
O9: C7 1.334, H19 0.972

Double bond: C7=O8

SMILES: NCC[C@](N)(O)C(=O)O

Positions:
N1 2.125 2.604 1.330
C2 1.158 1.656 1.023
C3 -0.136 2.047 0.671
C4 -1.112 1.097 0.419
C5 -0.842 -0.274 0.531
C6 -1.904 -1.311 0.208
B7 -1.474 -1.100 -1.272
Si8 -0.007 -2.147 -2.155
C9 0.467 -0.652 0.866
C10 1.447 0.290 1.119
H11 3.075 2.292 1.232
H12 1.977 3.512 0.924
H13 -0.375 3.100 0.595
H14 -2.107 1.414 0.140
H15 -1.665 -2.261 0.677
H16 -2.892 -0.966 0.495
H17 -2.015 -0.233 -1.889
H18 -0.577 -2.928 -3.281
H19 0.647 -3.116 -1.243
H20 1.056 -1.287 -2.723
H21 0.708 -1.704 0.943
H22 2.445 -0.027 1.391

Bonds of each atom but hydrogen, with their lengths:
N1: C2 1.389, H11 1.005, H12 1.006
C2: N1 1.389, C3 1.397, C10 1.400
C3: C2 1.397, C4 1.385, H13 1.082
C4: C3 1.385, C5 1.402, H14 1.081
C5: C4 1.402, C6 1.519, C9 1.403
C6: C5 1.519, B7 1.556, H15 1.086, H16 1.085
B7: C6 1.556, Si8 2.007, H17 1.194
Si8: B7 2.007, H18 1.484, H19 1.483, H20 1.481
C9: C5 1.403, C10 1.383, H21 1.082
C10: C2 1.400, C9 1.383, H22 1.082

Aromatic bonds: C2:C3, C2:C10, C3:C4, C4:C5, C5:C9, C9:C10

SMILES: Nc1ccc(CB[SiH3])cc1

Positions:
C1 1.717 0.582 -0.302
C2 0.345 -0.037 -0.296
O3 -0.162 0.155 -1.595
N4 -1.316 -0.643 -1.898
O5 -1.614 -1.500 -1.113
O6 -1.812 -0.329 -2.936
O7 -0.531 0.674 0.582
C8 -0.726 0.134 1.799
F9 0.421 -0.015 2.473
F10 -1.295 -1.069 1.748
F11 -1.511 0.942 2.481
H12 2.150 0.500 0.690
H13 1.639 1.632 -0.576
H14 2.350 0.066 -1.019
H15 0.341 -1.093 -0.038

Bonds of each atom but hydrogen, with their lengths:
C1: C2 1.505, H12 1.085, H13 1.088, H14 1.087
C2: C1 1.505, O3 1.408, O7 1.430, H15 1.087
O3: C2 1.408, N4 1.435
N4: O3 1.435, O5 1.200, O6 1.192
O5: N4 1.200
O6: N4 1.192
O7: C2 1.430, C8 1.346
C8: O7 1.346, F9 1.339, F10 1.332, F11 1.317
F9: C8 1.339
F10: C8 1.332
F11: C8 1.317

Double bond: N4=O5

C2 [C@H]: H15, O3, O7 anticlockwise seen from C1

SMILES: C[C@H](O[N+](=O)[O-])OC(F)(F)F